Electron affinities of radicals (calculated, isolated molecules, 298.15 K, ±0.02 eV)

radical,anion,electron affinity (eV)
[CH2]C(=O)NC1CCN(C)C(=O)C1,[CH2-]C(=O)NC1CCN(C)C(=O)C1,1.835
C[C]1CC(NC(C)=O)OC1=O,CC(=O)NC1C[C-](C)C(=O)O1,1.929
CC(=O)NC1[CH]C(=O)N(C)CC1,CC(=O)NC1[CH-]C(=O)N(C)CC1,1.944
O=S(=O)(c1nc(Oc2cc(Cl)ncc2Cl)c[nH]1)C1C[N]CNC1,O=S(=O)(c1nc(Oc2cc(Cl)ncc2Cl)c[nH]1)C1C[N-]CNC1,1.982
[O]CCC1=CCC1,[O-]CCC1=CCC1,1.983
[CH2]C(=O)N=CC1CCC1,[CH2-]C(=O)N=CC1CCC1,2.031
[CH2]C(=O)NC1CC(C)C(=O)O1,[CH2-]C(=O)NC1CC(C)C(=O)O1,2.063
CC(=O)OC=NC(=O)[CH]Cl,CC(=O)OC=NC(=O)[CH-]Cl,2.462
O=S(=O)([C]1CNCNC1)c1nc(Oc2cc(Cl)ncc2Cl)c[nH]1,O=S(=O)(c1nc(Oc2cc(Cl)ncc2Cl)c[nH]1)[C-]1CNCNC1,2.620
c1nnc2c(n1)[N]C1CCC21,c1nnc2c(n1)[N-]C1CCC21,2.863
[CH2]C(=O)OC=NC(=O)CCl,[CH2-]C(=O)OC=NC(=O)CCl,2.991
NC1=NC(=O)[N]C=C1Oc1ccccc1,Nc1nc(=O)[n-]cc1Oc1ccccc1,2.996
CC(=O)[N]C1CCN(C)C(=O)C1,CC(=O)[N-]C1CCN(C)C(=O)C1,3.067
COC(=O)c1ccc([O])nc1,COC(=O)c1ccc([O-])nc1,3.285
CC(=O)[N]C1CC(C)C(=O)O1,CC(=O)[N-]C1CC(C)C(=O)O1,3.397
[NH]c1nc(=O)[nH]cc1Oc1ccccc1,[NH-]c1nc(=O)[nH]cc1Oc1ccccc1,3.412
C#CCc1ncccc1B([O])O,C#CCc1ncccc1B([O-])O,3.576
N#CC([O])(CCl)c1cccs1,N#CC([O-])(CCl)c1cccs1,3.618
[C]#CCc1ncccc1B(O)O,[C-]#CCc1ncccc1B(O)O,3.629
O=S(=O)(C1=NC(Oc2cc(Cl)ncc2Cl)=C[N]1)C1CNCNC1,O=S(=O)(c1nc(Oc2cc(Cl)ncc2Cl)c[n-]1)C1CNCNC1,3.983